## Tautomeric equilibria (calculated, isolated molecules, 298.15 K, ±0.5 kcal/mol)

tautomer A,tautomer B,ΔH (A to B) (kcal/mol),ΔG (A to B) (kcal/mol),B at equilibrium (%)
CC#CC=COCC=C(O)O,CC#CC=COCCC(=O)O,-23.6,-24.3,>99